## Calculated reaction energies (gas phase, 298.15 K, ±0.8 kcal/mol)

| reaction | ΔH (kcal/mol) | ΔG (kcal/mol) |
| --- | --- | --- |
| CC#CCSSCc1ccc([N+](=O)[O-])cc1 + [H][H] → CC=CCSSCc1ccc([N+](=O)[O-])cc1 | -40.4 | -30.9 |